Bond strengths (computed, isolated molecules, 298.15 K, ±0.5 kcal/mol)

CN(CCF)C(=O)CC1CC1:

bond	radicals formed	bond dissociation enthalpy (kcal/mol)
C-F	[CH2]CN(C)C(=O)CC1CC1 + fluorine atom, [F]	114.2
C-H	CN(CCF)C(=O)CC1[CH]C1 + hydrogen atom, [H]	108.8
C-H	CN(CCF)C(=O)C[C]1CC1 + hydrogen atom, [H]	105.6
C-H	CN(C[CH]F)C(=O)CC1CC1 + hydrogen atom, [H]	100.6
C-C	[CH2]C(=O)N(C)CCF + [CH]1CC1	94.7
C-H	[CH2]N(CCF)C(=O)CC1CC1 + hydrogen atom, [H]	92.4
C-H	CN([CH]CF)C(=O)CC1CC1 + hydrogen atom, [H]	92.4
C-N	C[N]CCF + O=[C]CC1CC1	90.9
C-H	CN(CCF)C(=O)[CH]C1CC1 + hydrogen atom, [H]	90.6
C-N	C[N]C(=O)CC1CC1 + [CH2]CF	90.5
C-N	methyl radical, [CH3] + O=C(CC1CC1)[N]CCF	89.8
C-C	[CH2]N(C)C(=O)CC1CC1 + [CH2]F	85.7
C-C	CN([C]=O)CCF + [CH2]C1CC1	82.8

CN(CCN)C(=O)CC(C)(C)C:

bond	radicals formed	bond dissociation enthalpy (kcal/mol)
C-H	[CH2]C(C)(C)CC(=O)N(C)CCN + hydrogen atom, [H]	102.6
N-H	CN(CC[NH])C(=O)CC(C)(C)C + hydrogen atom, [H]	99.9
C-H	CN(CCN)C(=O)[CH]C(C)(C)C + hydrogen atom, [H]	95.2
C-H	CN([CH]CN)C(=O)CC(C)(C)C + hydrogen atom, [H]	94.0
C-H	[CH2]N(CCN)C(=O)CC(C)(C)C + hydrogen atom, [H]	92.2
C-N	C[N]C(=O)CC(C)(C)C + [CH2]CN	90.5
C-H	CN(C[CH]N)C(=O)CC(C)(C)C + hydrogen atom, [H]	90.4
C-N	C[N]CCN + CC(C)(C)C[C]=O	88.8
C-N	methyl radical, [CH3] + CC(C)(C)CC(=O)[N]CCN	87.9
C-N	[CH2]CN(C)C(=O)CC(C)(C)C + amino radical, [NH2]	87.7
C-C	C[C](C)CC(=O)N(C)CCN + methyl radical, [CH3]	86.0
C-C	CN([C]=O)CCN + [CH2]C(C)(C)C	85.2
C-C	[CH2]C(=O)N(C)CCN + tert-butyl radical, C[C](C)C	83.3
C-C	[CH2]N(C)C(=O)CC(C)(C)C + [CH2]N	75.1

CN(CCN)C(=O)CC(N)=O:

bond	radicals formed	bond dissociation enthalpy (kcal/mol)
N-H	CN(CCN)C(=O)CC([NH])=O + hydrogen atom, [H]	115.1
C-N	CN(CCN)C(=O)C[C]=O + amino radical, [NH2]	104.1
N-H	CN(CC[NH])C(=O)CC(N)=O + hydrogen atom, [H]	101.2
C-H	CN([CH]CN)C(=O)CC(N)=O + hydrogen atom, [H]	96.0
C-H	CN(CCN)C(=O)[CH]C(N)=O + hydrogen atom, [H]	94.5
C-N	C[N]CCN + NC(=O)C[C]=O	94.2
C-H	[CH2]N(CCN)C(=O)CC(N)=O + hydrogen atom, [H]	94.0
C-N	C[N]C(=O)CC(N)=O + [CH2]CN	93.7
C-H	CN(C[CH]N)C(=O)CC(N)=O + hydrogen atom, [H]	92.1
C-N	methyl radical, [CH3] + NCC[N]C(=O)CC(N)=O	91.7
C-N	[CH2]CN(C)C(=O)CC(N)=O + amino radical, [NH2]	88.7
C-C	[CH2]C(=O)N(C)CCN + N[C]=O	87.9
C-C	CN([C]=O)CCN + [CH2]C(N)=O	85.7
C-C	[CH2]N(C)C(=O)CC(N)=O + [CH2]N	77.3